# Computed conformers of COCCC(=O)/N=C\S (isolated molecules, atoms numbered as in the SMILES, hydrogens last, from a machine-learned potential, ±0.004 eV)

conformer	shape	ΔE (eV)
1	C1-O2-C3-C4 172°; O2-C3-C4-C5 -67°; C3-C4-C5-O6 -35°; C4-C5-N7-C8 -92°; N7-C8-S9-H18 5°	0.000
2	C1-O2-C3-C4 173°; O2-C3-C4-C5 -55°; C3-C4-C5-O6 132°; C4-C5-N7-C8 124°; N7-C8-S9-H18 4°	0.027
3	C1-O2-C3-C4 170°; O2-C3-C4-C5 -73°; C3-C4-C5-O6 -17°; C4-C5-N7-C8 -174°; N7-C8-S9-H18 176°	0.075
4	C1-O2-C3-C4 69°; O2-C3-C4-C5 48°; C3-C4-C5-O6 -121°; C4-C5-N7-C8 -131°; N7-C8-S9-H18 -8°	0.084

18
COCCC(=O)/N=C\S conformer 1, 0.000 eV
C 0.238 -0.272 2.568
O 0.430 -0.233 1.170
C -0.269 -1.277 0.517
C -0.154 -1.035 -0.969
C -0.903 0.225 -1.355
O -1.930 0.568 -0.822
N -0.365 0.917 -2.448
C 0.487 1.844 -2.297
S 1.215 2.469 -0.829
H -0.816 -0.136 2.820
H 0.584 -1.222 2.983
H 0.820 0.538 2.998
H -1.321 -1.265 0.814
H 0.166 -2.244 0.789
H -0.597 -1.866 -1.521
H 0.890 -0.958 -1.269
H 0.857 2.358 -3.178
H 0.669 1.588 0.029

18
COCCC(=O)/N=C\S conformer 2, 0.027 eV
C -1.301 -0.019 -1.904
O -0.643 0.626 -0.837
C -1.242 0.329 0.407
C -0.359 0.934 1.476
C 1.064 0.453 1.336
O 2.023 1.189 1.359
N 1.185 -0.947 1.276
C 1.763 -1.536 0.310
S 2.445 -0.902 -1.169
H -2.347 0.292 -1.968
H -1.262 -1.106 -1.787
H -0.787 0.260 -2.819
H -1.312 -0.756 0.538
H -2.252 0.747 0.456
H -0.727 0.643 2.461
H -0.350 2.019 1.407
H 1.868 -2.617 0.359
H 2.234 0.393 -0.902

18
COCCC(=O)/N=C\S conformer 3, 0.075 eV
C 1.691 0.624 -2.488
O 0.825 0.936 -1.422
C -0.427 0.303 -1.568
C -1.188 0.501 -0.283
C -0.650 -0.338 0.845
O 0.073 -1.299 0.681
N -1.109 0.078 2.115
C -0.605 -0.503 3.139
S 0.597 -1.768 3.187
H 1.896 -0.450 -2.524
H 1.266 0.934 -3.448
H 2.619 1.162 -2.319
H -0.289 -0.765 -1.763
H -0.974 0.742 -2.411
H -2.240 0.232 -0.406
H -1.169 1.547 0.022
H -0.957 -0.187 4.114
H 0.642 -1.750 4.530

18
COCCC(=O)/N=C\S conformer 4, 0.084 eV
C -1.830 -0.769 -0.979
O -1.069 0.410 -0.806
C -1.056 0.869 0.530
C -0.282 -0.063 1.456
C 1.047 -0.415 0.839
O 1.381 -1.553 0.592
N 1.876 0.698 0.632
C 2.454 0.912 -0.483
S 2.378 0.052 -1.999
H -1.360 -1.631 -0.501
H -2.840 -0.643 -0.578
H -1.892 -0.949 -2.048
H -0.575 1.844 0.500
H -2.079 0.995 0.901
H -0.818 -0.989 1.647
H -0.110 0.446 2.406
H 3.108 1.776 -0.557
H 1.667 -0.989 -1.550